**Computed bond lengths and angles (gas phase, atoms numbered as in the SMILES, hydrogens last)**

C=CO[C@]1(N)[C@H]2CCCC[C@]2(F)[C@H]([N+](=O)[O-])O[C@H]1Br

bond,length (Å)
C1=C2,1.330
C2-O3,1.366
O3-C4,1.427
C4-N5,1.429
C4-C6,1.542
C6-C7,1.529
C7-C8,1.525
C8-C9,1.523
C9-C10,1.525
C10-C11,1.519
C11-F12,1.409
C11-C13,1.532
C13-N14,1.523
N14=O15,1.222
N14-O16,1.218
C13-O17,1.381
O17-C18,1.418
C18-Br19,1.928
C18-C4,1.536
C11-C6,1.527

angle,value (degrees)
C1-C2-O3,120.5
C2-O3-C4,119.5
O3-C4-N5,111.8
O3-C4-C6,108.7
O3-C4-C18,101.8
N5-C4-C6,112.0
N5-C4-C18,115.5
C6-C4-C18,106.4
C4-C6-C7,114.0
C4-C6-C11,112.6
C7-C6-C11,110.4
C6-C7-C8,110.7
C7-C8-C9,111.2
C8-C9-C10,110.8

C=CO[C@]1(N)[C@H]2CCCC[C@@]2(F)[C@H]([N+](=O)[O-])O[C@H]1Br

bond,length (Å)
C1=C2,1.328
C2-O3,1.373
O3-C4,1.422
C4-N5,1.439
C4-C6,1.549
C6-C7,1.536
C7-C8,1.523
C8-C9,1.521
C9-C10,1.521
C10-C11,1.520
C11-F12,1.387
C11-C13,1.530
C13-N14,1.503
N14=O15,1.209
N14-O16,1.226
C13-O17,1.395
O17-C18,1.376
C18-Br19,1.993
C18-C4,1.544
C11-C6,1.539

angle,value (degrees)
C1-C2-O3,120.3
C2-O3-C4,117.3
O3-C4-N5,108.4
O3-C4-C6,103.4
O3-C4-C18,106.4
N5-C4-C6,116.1
N5-C4-C18,109.5
C6-C4-C18,112.4
C4-C6-C7,113.1
C4-C6-C11,112.4
C7-C6-C11,111.2
C6-C7-C8,112.5
C7-C8-C9,110.5
C8-C9-C10,109.6

C=CO[C@]1(O)C[C@@H](N)[C@@H]1N

bond,length (Å)
C1=C2,1.328
C2-O3,1.368
O3-C4,1.415
C4-O5,1.392
C4-C6,1.532
C6-C7,1.542
C7-N8,1.442
C7-C9,1.547
C9-N10,1.438
C9-C4,1.550

angle,value (degrees)
C1-C2-O3,121.3
C2-O3-C4,115.0
O3-C4-O5,111.2
O3-C4-C6,113.3
O3-C4-C9,106.9
O5-C4-C6,114.7
O5-C4-C9,120.1
C6-C4-C9,88.9
C4-C6-C7,88.1
C6-C7-N8,117.1
C6-C7-C9,88.6
N8-C7-C9,122.1
C7-C9-N10,118.0
C7-C9-C4,87.2

C=CO[C@]12C[C@@H](Cc3cnc[nH]3)N[C@]1(F)SCS2

bond,length (Å)
C1=C2,1.328
C2-O3,1.369
O3-C4,1.426
C4-C5,1.517
C5-C6,1.561
C6-C7,1.525
C7-C8,1.488
C8:C9,1.369
C9:N10,1.378
N10:C11,1.311
C11:N12,1.359
C6-N13,1.506
N13-C14,1.431
C14-F15,1.386
C14-S16,1.786
S16-C17,1.836
C17-S18,1.818
C14-C4,1.537
S18-C4,1.792
N12:C8,1.375

angle,value (degrees)
C1-C2-O3,121.0
C2-O3-C4,115.4
O3-C4-C5,109.2
O3-C4-C14,104.5
O3-C4-S18,111.4
C5-C4-C14,99.8
C5-C4-S18,123.6
C14-C4-S18,105.9
C4-C5-C6,101.7
C5-C6-C7,111.5
C5-C6-N13,107.1
C7-C6-N13,111.2
C6-C7-C8,113.7
C7-C8-C9,132.6

C=CO[C@]12C[C@@H](Cc3cnc[nH]3)N[C@@]1(F)SCS2

bond,length (Å)
C1=C2,1.327
C2-O3,1.375
O3-C4,1.400
C4-C5,1.535
C5-C6,1.523
C6-C7,1.526
C7-C8,1.490
C8:C9,1.369
C9:N10,1.378
N10:C11,1.310
C11:N12,1.360
C6-N13,1.474
N13-C14,1.418
C14-F15,1.388
C14-S16,1.805
S16-C17,1.800
C17-S18,1.804
C14-C4,1.583
S18-C4,1.830
N12:C8,1.377

angle,value (degrees)
C1-C2-O3,120.0
C2-O3-C4,118.2
O3-C4-C5,106.6
O3-C4-C14,112.6
O3-C4-S18,110.8
C5-C4-C14,103.6
C5-C4-S18,113.9
C14-C4-S18,109.1
C4-C5-C6,104.9
C5-C6-C7,115.2
C5-C6-N13,100.5
C7-C6-N13,111.3
C6-C7-C8,114.7
C7-C8-C9,132.1

C=COC[C@H]([C@H](CO)OC(=O)C1CCCC1)n1nnnc1CNO

bond,length (Å)
C1=C2,1.331
C2-O3,1.364
O3-C4,1.419
C4-C5,1.515
C5-C6,1.527
C6-C7,1.534
C7-O8,1.404
C6-O9,1.429
O9-C10,1.356
C10=O11,1.203
C10-C12,1.504
C12-C13,1.540
C13-C14,1.532
C14-C15,1.525
C15-C16,1.527
C5-N17,1.459
N17:N18,1.346
N18:N19,1.291
N19:N20,1.350
N20:C21,1.318
C21-C22,1.490
C22-N23,1.458
N23-O24,1.430
C16-C12,1.558
C21:N17,1.343

angle,value (degrees)
C1-C2-O3,127.2
C2-O3-C4,115.7
O3-C4-C5,107.1
C4-C5-C6,112.9
C4-C5-N17,109.8
C6-C5-N17,113.0
C5-C6-C7,118.1
C5-C6-O9,104.3
C7-C6-O9,111.4
C6-C7-O8,115.0
C6-O9-C10,116.2
O9-C10-O11,122.7
O9-C10-C12,110.1
O11-C10-C12,127.1